Electron affinities of radicals (calculated, isolated molecules, 298.15 K, from a machine-learned potential, ±1.8 kJ/mol):

| radical | anion | electron affinity (kJ/mol) |
| --- | --- | --- |
| [NH]CCOCN | [NH-]CCOCN | 127 |
| [NH]COCCN | [NH-]COCCN | 149 |